Conformers (computed, gas phase, atoms numbered as in the SMILES, hydrogens last, from a machine-learned potential, ±0.4 kJ/mol)

N/C=C\c1cccc(-c2cccs2)c1

conformer: shape | ΔE (kJ/mol)
1: H15-N1-C2-C3 -154°; C2-C3-C4-C5 147°; C7-C8-C9-C10 151° | 0.0
2: H15-N1-C2-C3 154°; C2-C3-C4-C5 -146°; C7-C8-C9-C10 156° | 0.1
3: H15-N1-C2-C3 -24°; C2-C3-C4-C5 -32°; C7-C8-C9-C10 150° | 0.8
4: H15-N1-C2-C3 155°; C2-C3-C4-C5 32°; C7-C8-C9-C10 150° | 0.9

N/C=C/c1cccc(-c2ccncc2)c1

1: H16-N1-C2-C3 149°; C2-C3-C4-C5 161°; C7-C8-C9-C10 142° | 0.0
2: H16-N1-C2-C3 -149°; C2-C3-C4-C5 18°; C7-C8-C9-C10 -37° | 0.1
3: H16-N1-C2-C3 149°; C2-C3-C4-C5 -19°; C7-C8-C9-C10 143° | 0.3
4: H16-N1-C2-C3 -149°; C2-C3-C4-C5 -162°; C7-C8-C9-C10 -37° | 0.3
5: H16-N1-C2-C3 154°; C2-C3-C4-C5 15°; C7-C8-C9-C10 144° | 0.9